## Calculated conformers of C[S@@](=O)[C@H](N)Cc1ccc(Cl)cc1 (isolated molecules, atoms numbered as in the SMILES, hydrogens last, ±0.4 kJ/mol)

conformer: shape | relative energy (kJ/mol)
1: C1-S2-C4-N5 -65°; S2-C4-N5-H18 74°; S2-C4-C6-C7 -63°; C4-C6-C7-C8 101° | 0.0
2: C1-S2-C4-N5 -143°; S2-C4-N5-H18 45°; S2-C4-C6-C7 -62°; C4-C6-C7-C8 102°; hydrogen bond N5-H···O3 2.27 Å | 0.4
3: C1-S2-C4-N5 -155°; S2-C4-N5-H18 -70°; S2-C4-C6-C7 72°; C4-C6-C7-C8 89° | 3.2
4: C1-S2-C4-N5 -62°; S2-C4-N5-H18 -52°; S2-C4-C6-C7 -179°; C4-C6-C7-C8 78° | 3.7
5: C1-S2-C4-N5 -154°; S2-C4-N5-H18 53°; S2-C4-C6-C7 -160°; C4-C6-C7-C8 -74° | 5.6